# Reaction energies (computed, gas phase, 298.15 K, ±0.03 eV)

reaction: type | ΔH (eV)
CC(=O)NCC(=O)Nc1ccc([N+](=O)[O-])c(F)c1 + water, O ⇌ CC(=O)NCC(=O)Nc1cccc(F)c1 + nitric acid, O[N+](=O)[O-]: reverse of the nitration of the aromatic ring with nitric acid | 1.059
CC(=O)NCC(=O)Nc1ccc(Cl)c(F)c1 + hydrogen chloride, Cl ⇌ CC(=O)NCC(=O)Nc1cccc(F)c1 + chlorine, ClCl: reverse of the chlorination of the aromatic ring | 1.156
CC(=O)NCC(=O)Nc1cc(F)ccc1[N+](=O)[O-] + water, O ⇌ CC(=O)NCC(=O)Nc1cccc(F)c1 + nitric acid, O[N+](=O)[O-]: reverse of the nitration of the aromatic ring with nitric acid | 1.212
acetic acid, CC(=O)O + NCC(=O)Nc1cccc(F)c1 ⇌ CC(=O)NCC(=O)Nc1cccc(F)c1 + water, O: reverse of the hydrolysis of the C(=O)-N bond | -0.249
O=C(CCl)NCC(=O)Nc1cccc(F)c1 + hydrogen chloride, Cl ⇌ CC(=O)NCC(=O)Nc1cccc(F)c1 + chlorine, ClCl: reverse of the chlorination of a saturated carbon | 1.129
CC(=O)NC(Cl)C(=O)Nc1cccc(F)c1 + hydrogen chloride, Cl ⇌ CC(=O)NCC(=O)Nc1cccc(F)c1 + chlorine, ClCl: reverse of the chlorination of a saturated carbon | 1.092
CC(=O)NCC(=O)O + Nc1cccc(F)c1 ⇌ CC(=O)NCC(=O)Nc1cccc(F)c1 + water, O: reverse of the hydrolysis of the C(=O)-N bond | -0.196
CC(=O)NCC(=O)Nc1cc(F)cc(Cl)c1 + hydrogen chloride, Cl ⇌ CC(=O)NCC(=O)Nc1cccc(F)c1 + chlorine, ClCl: reverse of the chlorination of the aromatic ring | 1.243
CC(O)(Cl)C(=O)OCBr + hydrogen chloride, Cl ⇌ CC(O)C(=O)OCBr + chlorine, ClCl: reverse of the chlorination of a saturated carbon | 1.366
O=C(OCBr)C(O)CCl + hydrogen chloride, Cl ⇌ CC(O)C(=O)OCBr + chlorine, ClCl: reverse of the chlorination of a saturated carbon | 1.093
C=CC(=O)OCBr + water, O ⇌ CC(O)C(=O)OCBr: reverse of the loss of water | -0.518
CC(O)C(=O)OCN + hydrogen bromide, Br ⇌ CC(O)C(=O)OCBr + ammonia, N: reverse of the exchange of bromine for amino | 0.195
CC(O)C(=O)OCCl + hydrogen bromide, Br ⇌ CC(O)C(=O)OCBr + hydrogen chloride, Cl: reverse of the exchange of bromine for chlorine | -0.064
2-propanol, CC(C)O + O=COCBr ⇌ CC(O)C(=O)OCBr + methane, C: reverse of the exchange of groups with methane | -0.475
CC(=O)C(=O)OCBr + hydrogen, [H][H] ⇌ CC(O)C(=O)OCBr: reverse of the loss of hydrogen from the alcohol | -0.942
lactic acid, CC(O)C(=O)O + OCBr ⇌ CC(O)C(=O)OCBr + water, O: reverse of the hydrolysis of the C(=O)-O bond | -0.027